Distorted molecules, calculated positions (Å) and forces (eV/Å, ±0.009). Atoms in the order of the SMILES, hydrogens last

CC(C)C[C@H](O)c1ccc(C#N)cc1

Energy above the relaxed shape: 0.15 eV

atom x y z Fx Fy Fz
C1 3.10 -1.25 0.21 0.00 0.00 0.00
C2 2.48 -0.38 -0.87 -0.02 0.01 0.01
C3 3.42 0.78 -1.21 -0.03 0.02 0.00
C4 1.12 0.17 -0.46 0.04 0.01 -0.01
C5 0.06 -0.89 -0.19 -0.02 -0.01 0.03
O6 -0.08 -1.64 -1.39 0.01 0.00 -0.02
C7 -1.24 -0.25 0.23 -0.07 0.04 -0.07
C8 -1.53 -0.08 1.58 -2.37 1.26 -2.53
C9 -2.70 0.55 1.99 -0.02 0.02 -0.10
C10 -3.60 1.01 1.03 -0.04 0.02 0.02
C11 -4.81 1.66 1.43 0.01 -0.01 -0.01
N12 -5.79 2.18 1.76 -0.01 0.01 0.00
C13 -3.32 0.85 -0.33 -0.01 0.01 0.00
C14 -2.14 0.22 -0.72 0.04 -0.03 -0.02
H15 2.50 -2.15 0.40 0.00 0.00 0.00
H16 4.09 -1.58 -0.08 0.01 0.00 0.00
H17 3.19 -0.70 1.15 0.00 0.00 -0.01
H18 2.34 -0.98 -1.77 0.00 0.00 0.00
H19 3.00 1.40 -2.00 0.00 -0.01 0.01
H20 3.58 1.41 -0.34 0.00 0.00 0.01
H21 4.39 0.41 -1.54 0.01 0.00 -0.01
H22 0.74 0.83 -1.24 0.00 0.00 -0.01
H23 1.23 0.78 0.44 0.00 0.00 0.01
H24 0.40 -1.54 0.62 0.01 0.00 0.00
H25 -0.73 -2.33 -1.24 -0.01 -0.01 0.01
H26 -0.89 -0.42 2.27 2.48 -1.31 2.66
H27 -2.92 0.68 3.04 0.00 0.00 0.02
H28 -4.02 1.21 -1.07 0.01 0.00 0.01
H29 -1.92 0.08 -1.77 -0.01 0.00 0.00

CC#CC/C(C#CC)=N/C

Energy above the relaxed shape: 7.81 eV

atom x y z Fx Fy Fz
C1 2.30 -1.80 -2.48 -0.11 3.50 -7.19
C2 1.97 -1.56 -1.22 -0.71 4.83 7.55
C3 1.83 -0.83 -0.23 -0.76 0.11 0.37
C4 1.42 -0.12 1.06 3.95 -5.53 1.63
C5 -0.05 -0.09 1.35 5.41 8.28 -13.26
C6 -0.78 0.73 0.37 1.81 -3.91 3.87
C7 -0.72 1.63 -0.38 -5.11 4.32 -5.60
C8 -1.82 2.40 -1.35 8.65 2.03 -1.05
N9 -0.46 -0.59 2.25 -8.57 -7.60 15.54
C10 -2.00 -0.38 2.67 5.40 -3.88 -0.76
H11 2.10 -2.75 -2.54 -1.36 -5.16 -2.00
H12 3.35 -1.74 -2.81 -0.38 0.75 0.34
H13 1.47 -1.07 -3.30 2.68 -2.36 2.22
H14 2.22 0.54 1.49 -1.49 0.63 -1.04
H15 1.79 -1.03 1.92 -1.12 2.08 -2.15
H16 -1.09 3.44 -1.22 -2.48 -1.95 -1.12
H17 -1.55 2.05 -2.49 -1.61 0.88 3.05
H18 -2.74 2.71 -0.92 -1.09 -0.69 0.18
H19 -2.45 -1.32 2.65 -0.47 -1.66 0.21
H20 -2.34 0.10 1.90 -2.51 3.57 -3.61
H21 -2.00 -0.02 3.61 -0.12 1.73 2.82

C=CCC/N=C(\CC#N)OC

Energy above the relaxed shape: 4.81 eV

atom x y z Fx Fy Fz
C1 -1.56 0.43 2.20 -1.38 1.53 -0.96
C2 -0.99 -0.76 1.95 -1.75 5.76 1.51
C3 0.35 -0.96 2.03 7.02 2.20 -2.48
C4 1.04 -1.27 0.65 -8.92 4.71 -3.55
N5 0.97 0.04 -0.25 3.56 -0.66 4.60
C6 0.13 0.43 -1.03 -2.58 -8.70 1.18
C7 -0.99 -0.64 -1.59 1.56 0.40 6.00
C8 -0.38 -1.60 -2.36 1.48 -1.81 -0.53
N9 0.22 -2.36 -2.97 0.41 -0.82 -0.73
O10 0.20 1.41 -1.76 -3.61 3.79 -4.89
C11 1.00 2.39 -1.45 6.59 3.88 4.98
H12 -2.64 0.62 2.05 0.78 -0.65 0.35
H13 -1.05 1.41 2.34 0.21 -1.28 0.10
H14 -1.54 -1.54 1.82 -3.41 -4.34 -0.99
H15 0.64 -1.81 2.50 0.62 -2.23 2.35
H16 0.99 -0.03 2.37 -1.41 -1.80 -0.18
H17 0.56 -1.93 -0.08 -0.33 -0.89 1.09
H18 1.95 -1.48 0.66 7.53 -1.57 0.73
H19 -1.46 -0.09 -2.25 -3.88 3.07 -2.96
H20 -1.56 -1.06 -0.68 0.53 0.81 -1.76
H21 0.91 3.39 -1.96 -0.25 -1.71 -0.34
H22 0.98 2.75 -0.24 -0.55 -1.21 -2.89
H23 2.12 1.94 -1.41 -2.21 1.51 -0.62

CC(C)C/C=C/c1ccc(C#N)cc1

Energy above the relaxed shape: 0.36 eV

atom x y z Fx Fy Fz
C1 -2.26 -2.83 -2.73 0.08 0.73 -0.07
C2 -1.56 -2.20 -1.51 0.52 0.08 -1.52
C3 -2.52 -1.77 -0.46 -1.67 0.77 0.11
C4 -0.67 -1.03 -1.99 -0.72 -0.48 0.47
C5 0.17 -0.51 -0.89 0.51 0.82 0.44
C6 0.12 0.75 -0.43 0.68 -0.42 0.51
C7 0.97 1.31 0.65 -1.19 1.29 -0.10
C8 2.10 0.68 1.14 0.69 -0.28 0.76
C9 2.85 1.23 2.18 -2.08 1.97 -0.32
C10 2.46 2.50 2.74 -0.29 -2.38 -2.17
C11 3.22 3.09 3.72 1.17 0.71 1.66
N12 3.86 3.56 4.57 0.14 0.14 0.12
C13 1.35 3.16 2.23 -0.05 -1.30 -1.12
C14 0.63 2.59 1.20 -0.66 -0.61 -0.94
H15 -1.53 -3.12 -3.51 -0.46 -0.12 0.58
H16 -2.88 -3.67 -2.40 0.12 -0.11 -0.28
H17 -2.92 -2.08 -3.18 0.07 -0.27 0.10
H18 -0.92 -2.96 -1.11 0.60 -0.51 0.39
H19 -3.15 -2.60 -0.11 0.13 0.16 -0.09
H20 -2.05 -1.31 0.39 0.41 -0.02 0.36
H21 -3.19 -0.98 -0.86 0.29 -0.61 0.15
H22 -1.33 -0.24 -2.36 0.07 0.08 -0.05
H23 -0.05 -1.36 -2.81 0.21 -0.12 -0.28
H24 0.89 -1.19 -0.42 -0.15 -0.08 -0.21
H25 -0.61 1.42 -0.85 -0.22 0.34 -0.15
H26 2.39 -0.29 0.76 0.05 0.11 -0.06
H27 3.70 0.74 2.54 1.15 -0.62 0.55
H28 1.08 4.11 2.55 -0.28 1.35 0.76
H29 -0.25 3.14 0.78 0.88 -0.61 0.42

O=C(CF)CC(=O)CCl

Energy above the relaxed shape: 7.38 eV

atom x y z Fx Fy Fz
O1 -1.40 0.33 -1.10 3.63 -2.68 3.69
C2 -0.88 -0.29 -0.09 -7.27 2.64 -2.73
C3 -2.21 -0.49 1.22 5.35 0.27 -5.52
F4 -1.47 -1.00 2.09 4.04 -4.23 6.55
C5 0.51 -0.82 0.28 -1.75 20.95 1.40
C6 1.33 -0.24 -0.68 4.32 -3.79 -6.33
O7 2.02 -1.03 -1.47 -2.39 3.03 3.04
C8 1.30 1.15 -1.10 9.35 1.24 5.85
Cl9 1.26 2.30 0.38 -0.86 -0.45 -0.13
H10 -2.25 0.42 1.58 -2.62 5.14 0.26
H11 -2.77 -1.23 0.87 -3.76 -1.69 -1.94
H12 0.43 -1.64 0.24 -1.06 -20.13 -0.05
H13 0.52 -0.26 1.20 0.80 -0.73 0.97
H14 2.52 1.52 -1.31 -3.43 -1.74 -0.17
H15 0.80 1.58 -1.78 -4.36 2.16 -4.90

C=C[C@H](CO)OC/C=C/C(C)(C)C

Energy above the relaxed shape: 0.86 eV

atom x y z Fx Fy Fz
C1 1.20 2.24 1.96 0.20 0.60 -1.92
C2 0.24 1.64 2.62 -0.51 -1.12 2.34
C3 -0.98 1.01 1.96 1.19 0.03 1.71
C4 -2.20 1.66 2.53 -0.90 0.27 -1.84
O5 -3.34 1.07 1.95 -0.57 -1.27 -0.09
O6 -1.06 -0.38 2.33 -0.53 0.96 -0.36
C7 -0.09 -1.18 1.70 0.37 -1.60 1.95
C8 -0.22 -1.24 0.24 -1.50 -0.74 0.60
C9 0.70 -0.84 -0.59 2.52 0.60 -0.13
C10 0.73 -0.88 -2.06 -1.07 1.78 -1.44
C11 -0.54 -1.43 -2.67 -0.70 -1.38 3.27
C12 0.89 0.59 -2.57 -0.62 0.09 1.66
C13 1.86 -1.64 -2.58 4.24 -0.59 2.00
H14 1.13 2.34 0.86 0.11 -0.07 0.75
H15 2.04 2.73 2.41 0.38 0.08 0.38
H16 0.33 1.51 3.77 -0.35 0.26 -2.11
H17 -0.92 1.13 0.88 -0.13 0.00 -0.17
H18 -2.25 2.71 2.21 0.23 -0.19 0.28
H19 -2.28 1.61 3.59 0.38 -0.12 1.02
H20 -3.25 0.09 2.01 0.06 1.22 0.04
H21 0.92 -0.86 2.01 -0.30 -0.11 -0.24
H22 -0.30 -2.20 2.22 0.52 1.27 -1.09
H23 -1.14 -1.64 -0.14 -0.48 -0.16 -0.13
H24 1.64 -0.46 -0.16 -0.29 -0.02 -0.04
H25 -1.40 -0.86 -2.33 -0.27 0.16 -0.14
H26 -0.70 -2.49 -2.31 0.15 0.96 -0.52
H27 -0.49 -1.43 -3.69 0.07 0.03 -2.56
H28 0.92 0.65 -3.63 0.19 -0.11 -0.95
H29 0.04 1.19 -2.23 0.18 -0.13 -0.09
H30 1.79 1.06 -2.14 0.01 -0.17 -0.18
H31 1.87 -2.68 -2.25 -0.30 -0.09 -0.09
H32 2.89 -1.24 -2.15 -2.00 -0.56 -0.76
H33 1.99 -1.63 -3.63 -0.28 0.14 -1.16

O=CC(=O)/C=C/[C@H](O)c1ccc(C(F)(F)F)cc1

Energy above the relaxed shape: 0.39 eV

atom x y z Fx Fy Fz
O1 3.90 -2.51 -3.00 -0.03 -0.02 0.01
C2 3.15 -3.32 -2.55 0.05 0.02 -0.01
C3 1.77 -2.98 -2.01 -0.01 0.00 -0.01
O4 1.10 -3.88 -1.55 0.00 0.00 0.01
C5 1.35 -1.56 -2.08 -0.02 0.00 0.01
C6 0.15 -1.20 -1.62 0.04 0.00 0.00
C7 -0.38 0.19 -1.63 0.23 0.07 0.09
O8 0.57 1.03 -2.27 -0.02 -0.04 -0.01
C9 -0.67 0.66 -0.22 -2.24 -0.13 -0.70
C10 0.28 0.91 0.70 6.37 -1.01 -2.30
C11 0.12 1.31 1.96 -1.30 0.71 2.07
C12 -1.19 1.50 2.38 -0.18 0.16 0.42
C13 -1.46 2.00 3.77 -0.10 -0.02 0.00
F14 -0.55 1.58 4.64 0.02 0.00 -0.01
F15 -2.66 1.61 4.22 0.00 0.01 0.01
F16 -1.45 3.34 3.81 0.01 0.00 0.00
C17 -2.25 1.27 1.51 -0.01 0.00 0.01
C18 -1.98 0.85 0.21 -0.40 -0.06 -0.23
H19 3.39 -4.40 -2.48 -0.01 0.01 0.00
H20 2.03 -0.85 -2.51 0.00 0.01 0.00
H21 -0.50 -1.96 -1.19 -0.01 -0.01 0.00
H22 -1.32 0.19 -2.19 -0.01 0.01 0.04
H23 0.26 1.93 -2.22 0.00 0.01 0.00
H24 1.40 0.74 0.33 -2.39 0.34 0.77
H25 0.94 1.49 2.65 0.07 -0.06 -0.18
H26 -3.27 1.41 1.84 0.01 0.00 0.00
H27 -2.80 0.67 -0.47 -0.07 0.01 0.02